# Bond lengths and angles of CC(C)C1(C#C[C@H]2CSCC[C@H]3CCCC[C@H]32)CCC1 (calculated, gas phase, atoms numbered as in the SMILES, hydrogens last)

bond,length (Å)
C1-C2,1.523
C2-C3,1.523
C2-C4,1.529
C4-C5,1.461
C5#C6,1.209
C6-C7,1.463
C7-C8,1.539
C8-S9,1.800
S9-C10,1.809
C10-C11,1.527
C11-C12,1.532
C12-C13,1.533
C13-C14,1.523
C14-C15,1.523
C15-C16,1.523
C16-C17,1.534
C4-C18,1.559
C18-C19,1.542
C19-C20,1.542
C20-C4,1.560
C17-C7,1.552
C17-C12,1.542

angle,value (degrees)
C1-C2-C3,111.2
C1-C2-C4,111.2
C3-C2-C4,111.3
C2-C4-C5,112.3
C2-C4-C18,117.1
C2-C4-C20,116.9
C5-C4-C18,110.6
C5-C4-C20,110.4
C18-C4-C20,87.2
C4-C5-C6,176.9
C5-C6-C7,177.0
C6-C7-C8,110.9
C6-C7-C17,116.6
C8-C7-C17,111.7